Reaction thermochemistry (calculated, isolated molecules, 298.15 K, ±3 kJ/mol)

| reaction | type | heat of reaction (kJ/mol) |
| --- | --- | --- |
| C=COC(S)C=C[SiH3] + [H][H] = CCOC(S)C=C[SiH3] | hydrogenation of the C=C bond | -118 |
| C=COC(S)C=C[SiH3] + O = OCCOC(S)C=C[SiH3] | addition of water to the C=C bond | -33 |
| C=COC(S)C=C[SiH3] + C = C=COCS + CC=C[SiH3] | exchange of groups with methane | 21 |
| C=COC(S)C=C[SiH3] + Br = C=COC(S)C(Br)C[SiH3] | addition of hydrogen bromide to the C=C bond | -68 |
| C=COC(S)C=C[SiH3] + [H][H] = C=COC(S)CC[SiH3] | hydrogenation of the C=C bond | -123 |
| C=COC(S)C=C[SiH3] + Cl = C=COC(S)C(Cl)C[SiH3] | addition of hydrogen chloride to the C=C bond | -60 |
| C=COC(S)C=C[SiH3] + C=CC=C = [SiH3]C=CC(S)OC1CC=CCC1 | Diels-Alder reaction with 1,3-butadiene | -159 |
| C=COC(S)C=C[SiH3] + BrBr = [SiH3]C=CC(S)OC(Br)CBr | addition of bromine to the C=C bond | -125 |
| C=COC([SiH3])C=CCC(C)=O + Cl = CC(=O)CC=CC([SiH3])OC(C)Cl | addition of hydrogen chloride to the C=C bond | -75 |
| C=COC([SiH3])C=CCC(C)=O + C = C=COC([SiH3])C=CCC + CC=O | exchange of groups with methane | 39 |
| C=COC([SiH3])C=CCC(C)=O + CN = C=COC([SiH3])C=CCC(C)=NC + O | imine formation with methylamine | -3 |
| C=COC([SiH3])C=CCC(C)=O + O = CC(=O)CC=CC([SiH3])OC(C)O | addition of water to the C=C bond | -75 |
| C=COC([SiH3])C=CCC(C)=O + NO = C=COC([SiH3])C=CCC(C)=NO + O | oxime formation | -45 |
| C=COC([SiH3])C=CCC(C)=O + Br = C=COC([SiH3])C(Br)CCC(C)=O | addition of hydrogen bromide to the C=C bond | -73 |
| C=COC([SiH3])C=CCC(C)=O + BrBr = C=COC([SiH3])C(Br)C(Br)CC(C)=O | addition of bromine to the C=C bond | -112 |
| C=COC([SiH3])C=CCC(C)=O + C = C=COC[SiH3] + CC=CCC(C)=O | exchange of groups with methane | 19 |
| C=COC([SiH3])C=COC(F)(F)F + BrBr = FC(F)(F)OC=CC([SiH3])OC(Br)CBr | addition of bromine to the C=C bond | -119 |
| C=COC([SiH3])C=COC(F)(F)F + C=CC=C = C=COC([SiH3])C1CC=CCC1OC(F)(F)F | Diels-Alder reaction with 1,3-butadiene | -174 |
| C=COC([SiH3])C=COC(F)(F)F + [H][H] = C=COC([SiH3])CCOC(F)(F)F | hydrogenation of the C=C bond | -122 |
| C=COC([SiH3])C=COC(F)(F)F + Cl = CC(Cl)OC([SiH3])C=COC(F)(F)F | addition of hydrogen chloride to the C=C bond | -75 |
| C=COC([SiH3])C=COC(F)(F)F + Br = CC(Br)OC([SiH3])C=COC(F)(F)F | addition of hydrogen bromide to the C=C bond | -82 |
| C=COC([SiH3])C=COC(F)(F)F + O = C=COC([SiH3])CC(O)OC(F)(F)F | addition of water to the C=C bond | -68 |
| C=COC([SiH3])C=COC(F)(F)F + BrBr = C=COC([SiH3])C(Br)C(Br)OC(F)(F)F | addition of bromine to the C=C bond | -93 |
| C=COC([SiH3])C=COC(F)(F)F + ClCl = C=COC([SiH3])(Cl)C=COC(F)(F)F + Cl | chlorination of a saturated carbon | -121 |
| C=COCC=CC#CC + Cl = CC#CC=CCOC(C)Cl | addition of hydrogen chloride to the C=C bond | -77 |
| C=COCC=CC#CC + Br = C=COCCC(Br)C#CC | addition of hydrogen bromide to the C=C bond | -59 |
| C=COCC=CC#CC + BrBr = C=COCC(Br)C(Br)C#CC | addition of bromine to the C=C bond | -98 |
| C=COCC=CC#CC + [H][H] = C=COCC=CC=CC | hydrogenation of the C#C bond to C=C | -170 |
| C=COCC=CC#CC + [H][H] = CC#CC=CCOCC | hydrogenation of the C=C bond | -112 |
| C=COCC=CC#CC + ClCl = C=COCC=CC#CCCl + Cl | chlorination of a saturated carbon | -100 |
| C=COCC=CC#CC + BrBr = CC#CC=CCOC(Br)CBr | addition of bromine to the C=C bond | -116 |
| C=COCC=CC#CC + C=CC=C = CC#CC=CCOC1CC=CCC1 | Diels-Alder reaction with 1,3-butadiene | -160 |
| C=COCC=CC#N + C = C=CCOC=C + CC#N | exchange of groups with methane | 16 |
| C=COCC=CC#N + ClCl = C=COC(Cl)C=CC#N + Cl | chlorination of a saturated carbon | -120 |
| C=COCC=CC#N + [H][H] = CCOCC=CC#N | hydrogenation of the C=C bond | -112 |
| C=COCC=CC#N + C = C#N + C=COCC=CC | exchange of groups with methane | 39 |
| C=COCC=CC#N + Br = C=COCC(Br)CC#N | addition of hydrogen bromide to the C=C bond | -66 |
| C=COCC=CC#N + C=CC=C = C=COCC1CC=CCC1C#N | Diels-Alder reaction with 1,3-butadiene | -171 |
| C=COCC=CC#N + [H][H] = C=COCCCC#N | hydrogenation of the C=C bond | -126 |
| C=COCC=CC#N + C=CC=C = N#CC=CCOC1CC=CCC1 | Diels-Alder reaction with 1,3-butadiene | -159 |
| C=COCC=CC(=C)C + [H][H] = C=COCC=CC(C)C | hydrogenation of the C=C bond | -104 |
| C=COCC=CC(=C)C + C=CC=C = C=COCC=CC1(C)CC=CCC1 | Diels-Alder reaction with 1,3-butadiene | -144 |
| C=COCC=CC(=C)C + O = C=COCC=CC(C)(C)O | addition of water to the C=C bond | -37 |
| C=COCC=CC(=C)C + C=C = C=COCC1C=C(C)CCC1 | Diels-Alder reaction with ethylene | -172 |
| C=COCC=CC(=C)C + ClCl = C=COCC=CC(=C)CCl + Cl | chlorination of a saturated carbon | -111 |
| C=COCC=CC(=C)C + ClCl = C=COC(Cl)C=CC(=C)C + Cl | chlorination of a saturated carbon | -130 |
| C=COCC=CC(=C)C + Br = C=C(C)C=CCOCCBr | addition of hydrogen bromide to the C=C bond | -53 |
| C=COCC=CC(=C)C + BrBr = C=COCC(Br)C(Br)C(=C)C | addition of bromine to the C=C bond | -107 |